Reaction enthalpies from bond strengths (calculated, gas phase, 298.15 K, bond dissociation enthalpies in kcal/mol, ±0.7 kcal/mol)

CC(C)N1COCC(C(C)(C)C)C2CC2C1 + CCl (chloromethane) -> C (methane) + CC(CCl)N1COCC(C(C)(C)C)C2CC2C1: ΔH -0.1 kcal/mol
  broken: H-C in CC(C)N1COCC(C(C)(C)C)C2CC2C1 101.1, C-Cl in CCl (chloromethane) 83.6
  formed: H-C in C (methane) 104.7, C-Cl in CC(CCl)N1COCC(C(C)(C)C)C2CC2C1 80.1